Conformers, calculated (isolated molecules, atoms numbered as in the SMILES, hydrogens last, machine-learned potential, ±0.4 kJ/mol)

C#CC/C=C/COCC=C

conformer,shape,ΔE (kJ/mol)
1,C2-C3-C4-C5 0°; C4-C5-C6-O7 122°; C5-C6-O7-C8 -67°; C6-O7-C8-C9 -67°; O7-C8-C9-C10 125°,0.00
2,C2-C3-C4-C5 -2°; C4-C5-C6-O7 -123°; C5-C6-O7-C8 68°; C6-O7-C8-C9 175°; O7-C8-C9-C10 126°,2.60
3,C2-C3-C4-C5 0°; C4-C5-C6-O7 -122°; C5-C6-O7-C8 -177°; C6-O7-C8-C9 -179°; O7-C8-C9-C10 0°,2.89
4,C2-C3-C4-C5 1°; C4-C5-C6-O7 123°; C5-C6-O7-C8 -71°; C6-O7-C8-C9 176°; O7-C8-C9-C10 124°,2.98
5,C2-C3-C4-C5 121°; C4-C5-C6-O7 -2°; C5-C6-O7-C8 179°; C6-O7-C8-C9 179°; O7-C8-C9-C10 0°,4.55

C#CC/C=C\COCC=C

conformer,shape,ΔE (kJ/mol)
1,C2-C3-C4-C5 118°; C4-C5-C6-O7 121°; C5-C6-O7-C8 -71°; C6-O7-C8-C9 -69°; O7-C8-C9-C10 128°,0.00
2,C2-C3-C4-C5 119°; C4-C5-C6-O7 -106°; C5-C6-O7-C8 69°; C6-O7-C8-C9 76°; O7-C8-C9-C10 11°,0.42
3,C2-C3-C4-C5 -116°; C4-C5-C6-O7 111°; C5-C6-O7-C8 -72°; C6-O7-C8-C9 180°; O7-C8-C9-C10 0°,1.94
4,C2-C3-C4-C5 115°; C4-C5-C6-O7 -111°; C5-C6-O7-C8 72°; C6-O7-C8-C9 176°; O7-C8-C9-C10 127°,2.97
5,C2-C3-C4-C5 114°; C4-C5-C6-O7 121°; C5-C6-O7-C8 -72°; C6-O7-C8-C9 179°; O7-C8-C9-C10 -1°,3.83

C=C[C@@H](Br)OC/C=C\C(F)(F)F

conformer,shape,ΔE (kJ/mol)
1,C1-C2-C3-Br4 -122°; C2-C3-O5-C6 170°; C3-O5-C6-C7 -178°; O5-C6-C7-C8 147°; C7-C8-C9-F10 -74°,0.00
2,C1-C2-C3-Br4 110°; C2-C3-O5-C6 171°; C3-O5-C6-C7 -178°; O5-C6-C7-C8 151°; C7-C8-C9-F10 160°,0.62
3,C1-C2-C3-Br4 -123°; C2-C3-O5-C6 164°; C3-O5-C6-C7 -77°; O5-C6-C7-C8 129°; C7-C8-C9-F10 177°,1.15
4,C1-C2-C3-Br4 -122°; C2-C3-O5-C6 169°; C3-O5-C6-C7 -178°; O5-C6-C7-C8 -161°; C7-C8-C9-F10 -151°,1.30
5,C1-C2-C3-Br4 110°; C2-C3-O5-C6 167°; C3-O5-C6-C7 -77°; O5-C6-C7-C8 128°; C7-C8-C9-F10 57°,1.76